**Conformers, computed (gas phase, atoms numbered as in the SMILES, hydrogens last, ±0.1 kcal/mol)**

O=C(O[C@@H]1CCCN1C(F)F)n1ccnc1

{"conformer": "1", "shape": "O1-C2-O3-C4 5°; C2-O3-C4-C5 -172°; C7-N8-C9-F10 -55°; O1-C2-N12-C13 -180°", "relative_energy_kcal_per_mol": 0.00}
{"conformer": "2", "shape": "O1-C2-O3-C4 3°; C2-O3-C4-C5 -161°; C7-N8-C9-F10 56°; O1-C2-N12-C13 180°", "relative_energy_kcal_per_mol": 0.64}
{"conformer": "3", "shape": "O1-C2-O3-C4 5°; C2-O3-C4-C5 -128°; C7-N8-C9-F10 -169°; O1-C2-N12-C13 1°", "relative_energy_kcal_per_mol": 3.08}
{"conformer": "4", "shape": "O1-C2-O3-C4 2°; C2-O3-C4-C5 -83°; C7-N8-C9-F10 179°; O1-C2-N12-C13 0°", "relative_energy_kcal_per_mol": 3.66}
{"conformer": "5", "shape": "O1-C2-O3-C4 2°; C2-O3-C4-C5 -83°; C7-N8-C9-F10 179°; O1-C2-N12-C13 -179°", "relative_energy_kcal_per_mol": 3.81}

O=C(O[C@@H]1CCCN1/C=C/c1ccccc1)c1ncn[nH]1

{"conformer": "1", "shape": "O1-C2-O3-C4 2°; C2-O3-C4-C5 -162°; C7-N8-C9-C10 -3°; C9-C10-C11-C12 170°; O1-C2-C17-N18 180°", "relative_energy_kcal_per_mol": 0.00}
{"conformer": "2", "shape": "O1-C2-O3-C4 0°; C2-O3-C4-C5 -86°; C7-N8-C9-C10 7°; C9-C10-C11-C12 166°; O1-C2-C17-N18 177°", "relative_energy_kcal_per_mol": 1.25}
{"conformer": "3", "shape": "O1-C2-O3-C4 -1°; C2-O3-C4-C5 -86°; C7-N8-C9-C10 6°; C9-C10-C11-C12 -19°; O1-C2-C17-N18 177°", "relative_energy_kcal_per_mol": 1.26}
{"conformer": "4", "shape": "O1-C2-O3-C4 1°; C2-O3-C4-C5 -86°; C7-N8-C9-C10 -164°; C9-C10-C11-C12 25°; O1-C2-C17-N18 178°", "relative_energy_kcal_per_mol": 2.46}
{"conformer": "5", "shape": "O1-C2-O3-C4 3°; C2-O3-C4-C5 -82°; C7-N8-C9-C10 -1°; C9-C10-C11-C12 14°; O1-C2-C17-N18 4°", "relative_energy_kcal_per_mol": 2.53}

O=C(O[C@@H]1CCCN1/C=C\c1ccccc1)c1ncn[nH]1

{"conformer": "1", "shape": "O1-C2-O3-C4 9°; C2-O3-C4-C5 -90°; C7-N8-C9-C10 -168°; C9-C10-C11-C12 121°; O1-C2-C17-N18 179°", "relative_energy_kcal_per_mol": 0.00}
{"conformer": "2", "shape": "O1-C2-O3-C4 9°; C2-O3-C4-C5 -88°; C7-N8-C9-C10 -166°; C9-C10-C11-C12 -55°; O1-C2-C17-N18 179°", "relative_energy_kcal_per_mol": 0.63}
{"conformer": "3", "shape": "O1-C2-O3-C4 4°; C2-O3-C4-C5 -157°; C7-N8-C9-C10 -33°; C9-C10-C11-C12 145°; O1-C2-C17-N18 180°", "relative_energy_kcal_per_mol": 1.31}
{"conformer": "4", "shape": "O1-C2-O3-C4 -10°; C2-O3-C4-C5 68°; C7-N8-C9-C10 -179°; C9-C10-C11-C12 144°; O1-C2-C17-N18 -10°", "relative_energy_kcal_per_mol": 1.59}

O=C(O[C@@H]1CCCNCC1)c1cnsc1

{"conformer": "1", "shape": "O1-C2-O3-C4 0°; C2-O3-C4-C5 -153°; O1-C2-C11-C12 -178°", "relative_energy_kcal_per_mol": 0.00}
{"conformer": "2", "shape": "O1-C2-O3-C4 -1°; C2-O3-C4-C5 -84°; O1-C2-C11-C12 179°", "relative_energy_kcal_per_mol": 0.06}
{"conformer": "3", "shape": "O1-C2-O3-C4 1°; C2-O3-C4-C5 -156°; O1-C2-C11-C12 -179°", "relative_energy_kcal_per_mol": 0.61}
{"conformer": "4", "shape": "O1-C2-O3-C4 1°; C2-O3-C4-C5 -153°; O1-C2-C11-C12 -179°", "relative_energy_kcal_per_mol": 1.03}
{"conformer": "5", "shape": "O1-C2-O3-C4 1°; C2-O3-C4-C5 -152°; O1-C2-C11-C12 1°", "relative_energy_kcal_per_mol": 1.08}

O=C(O[C@@H]1CCCNCO1)[C@@H]1CN[C@@H]2SCOCC[C@@H]21

{"conformer": "1", "shape": "O1-C2-O3-C4 7°; C2-O3-C4-C5 -163°; O1-C2-C11-C12 26°", "relative_energy_kcal_per_mol": 0.00}
{"conformer": "2", "shape": "O1-C2-O3-C4 7°; C2-O3-C4-C5 -166°; O1-C2-C11-C12 11°", "relative_energy_kcal_per_mol": 0.38}
{"conformer": "3", "shape": "O1-C2-O3-C4 0°; C2-O3-C4-C5 -87°; O1-C2-C11-C12 -145°", "relative_energy_kcal_per_mol": 1.95}
{"conformer": "4", "shape": "O1-C2-O3-C4 6°; C2-O3-C4-C5 -167°; O1-C2-C11-C12 157°", "relative_energy_kcal_per_mol": 2.47}
{"conformer": "5", "shape": "O1-C2-O3-C4 6°; C2-O3-C4-C5 -88°; O1-C2-C11-C12 18°", "relative_energy_kcal_per_mol": 2.97}

O=C(O[C@@H]1CCCNCO1)[C@@H]1CN[C@@H]2SCOCC[C@H]21

{"conformer": "1", "shape": "O1-C2-O3-C4 12°; C2-O3-C4-C5 -158°; O1-C2-C11-C12 -10°", "relative_energy_kcal_per_mol": 0.00}
{"conformer": "2", "shape": "O1-C2-O3-C4 1°; C2-O3-C4-C5 -83°; O1-C2-C11-C12 132°", "relative_energy_kcal_per_mol": 0.91}
{"conformer": "3", "shape": "O1-C2-O3-C4 10°; C2-O3-C4-C5 -159°; O1-C2-C11-C12 19°", "relative_energy_kcal_per_mol": 1.48}
{"conformer": "4", "shape": "O1-C2-O3-C4 3°; C2-O3-C4-C5 -151°; O1-C2-C11-C12 -158°", "relative_energy_kcal_per_mol": 1.54}
{"conformer": "5", "shape": "O1-C2-O3-C4 6°; C2-O3-C4-C5 -159°; O1-C2-C11-C12 105°", "relative_energy_kcal_per_mol": 2.40}